Conformers (computed, gas phase, atoms numbered as in the SMILES, hydrogens last, from a machine-learned potential, ±0.1 kcal/mol)

CN(C)/C=C/C=C/C=C\C1CCC1

conformer: shape | energy above the lowest (kcal/mol)
- 1: C1-N2-C4-C5 9°; C4-C5-C6-C7 -179°; C6-C7-C8-C9 -180°; C8-C9-C10-C11 128° | 0.00
- 2: C1-N2-C4-C5 -9°; C4-C5-C6-C7 180°; C6-C7-C8-C9 180°; C8-C9-C10-C11 83° | 1.72
- 3: C1-N2-C4-C5 149°; C4-C5-C6-C7 -179°; C6-C7-C8-C9 -179°; C8-C9-C10-C11 54° | 2.44
- 4: C1-N2-C4-C5 -9°; C4-C5-C6-C7 178°; C6-C7-C8-C9 -37°; C8-C9-C10-C11 109° | 2.79
- 5: C1-N2-C4-C5 -7°; C4-C5-C6-C7 25°; C6-C7-C8-C9 178°; C8-C9-C10-C11 127° | 2.83

CN(C)/C=C/C=C\C=C\C1CCC1

- 1: C1-N2-C4-C5 -8°; C4-C5-C6-C7 -179°; C6-C7-C8-C9 -180°; C8-C9-C10-C11 127° | 0.00
- 2: C1-N2-C4-C5 148°; C4-C5-C6-C7 179°; C6-C7-C8-C9 -178°; C8-C9-C10-C11 11° | 0.47
- 3: C1-N2-C4-C5 8°; C4-C5-C6-C7 179°; C6-C7-C8-C9 -180°; C8-C9-C10-C11 130° | 1.12
- 4: C1-N2-C4-C5 -8°; C4-C5-C6-C7 -178°; C6-C7-C8-C9 39°; C8-C9-C10-C11 128° | 2.97

Nc1ccc(/C=C/c2cccc([N+](=O)[O-])c2)cc1

- 1: H19-N1-C2-C3 -158°; C4-C5-C6-C7 2°; C6-C7-C8-C9 -177°; C11-C12-N13-O14 179° | 0.00
- 2: H19-N1-C2-C3 -25°; C4-C5-C6-C7 -172°; C6-C7-C8-C9 11°; C11-C12-N13-O14 -1° | 0.14

Cc1ccc(C(=O)O)cc1/C=N\[C@@H]1CCS[C@@H](CN)[C@@H](C)C1

- 1: C4-C5-C6-O7 -1°; C5-C6-O8-H28 -180°; C9-C10-C11-N12 61°; C11-N12-C13-C14 -118°; S16-C17-C18-N19 -177° | 0.00
- 2: C4-C5-C6-O7 -179°; C5-C6-O8-H28 180°; C9-C10-C11-N12 64°; C11-N12-C13-C14 -116°; S16-C17-C18-N19 -177° | 0.02
- 3: C4-C5-C6-O7 -11°; C5-C6-O8-H28 179°; C9-C10-C11-N12 65°; C11-N12-C13-C14 -146°; S16-C17-C18-N19 -48° | 0.99
- 4: C4-C5-C6-O7 -1°; C5-C6-O8-H28 180°; C9-C10-C11-N12 90°; C11-N12-C13-C14 -100°; S16-C17-C18-N19 -70° | 1.35
- 5: C4-C5-C6-O7 179°; C5-C6-O8-H28 180°; C9-C10-C11-N12 58°; C11-N12-C13-C14 -114°; S16-C17-C18-N19 180° | 1.70